**Enthalpies of isomers (calculated, gas phase, 298.15 K)**

C10H11NOS (±0.2 kcal/mol)

| isomer | ΔH relative to the lowest isomer listed (kcal/mol) |
| --- | --- |
| CSCC(=O)/C=C\c1ccncc1 | 4.5 |
| CSCC(=O)/C=C/c1ccncc1 | 0.0 |

C17H19NO2S (±0.9 kcal/mol)

| isomer | ΔH relative to the lowest isomer listed (kcal/mol) |
| --- | --- |
| CN1CCCO[C@@H]1C(=O)c1csc(Cc2ccccc2)c1 | 10.4 |
| CC(C)c1cccc(/N=C(\c2ccccc2)S(C)(=O)=O)c1 | 6.3 |
| COc1ccc2c(c1)SCCC[C@@H]2[C@@H](O)c1ccccn1 | 0.0 |

C18H30BrNO4 (±0.3 kcal/mol)

| isomer | ΔH relative to the lowest isomer listed (kcal/mol) |
| --- | --- |
| CC(=O)N[C@@H]1CO[C@@H](Br)[C@H](CCC[C@H]2CCC[C@H](C(=O)O)CC2)C1 | 5.1 |
| CC(=O)N[C@@H]1CO[C@@H](Br)[C@H](CCC[C@H]2CCC[C@@H](C(=O)O)CC2)C1 | 4.9 |
| CC(=O)N[C@@H]1CO[C@H](Br)[C@@H](CCC[C@@H]2CCC[C@@H](C(=O)O)CC2)C1 | 2.6 |
| CC(=O)N[C@@H]1CO[C@@H](Br)[C@@H](CCC[C@@H]2CCC[C@@H](C(=O)O)CC2)C1 | 0.0 |